## Enthalpies of isomers, computed (isolated molecules, 298.15 K, machine-learned potential, ±1.7 kJ/mol)

### C8H6F4

| isomer | ΔH relative to the lowest isomer listed (kJ/mol) |
| --- | --- |
| FC(F)C(F)(F)c1ccccc1 | 42 |
| FCc1cccc(C(F)(F)F)c1 | 23 |
| Fc1cccc(CC(F)(F)F)c1 | 0 |

### C12H22O4S

| isomer | ΔH relative to the lowest isomer listed (kJ/mol) |
| --- | --- |
| CC(C)O[C@@]1(CS(C)(=O)=O)[C@H](C)CC[C@@H]1C=O | 12 |
| CC(C)O[C@]1(CS(C)(=O)=O)[C@H](C)CC[C@@H]1C=O | 11 |
| CC(C)O[C@@]1(CS(C)(=O)=O)[C@H](C)CC[C@H]1C=O | 5 |
| CC(C)O[C@@]1(CS(C)(=O)=O)[C@@H](C)CC[C@@H]1C=O | 0 |